Proton affinities (computed, isolated molecules, 298.15 K, ±0.6 kcal/mol):

CC(C)(C)C1CCN(Br)CC1

| ion formed | atom | proton affinity (kcal/mol) |
| --- | --- | --- |
| CC(C)(C)C1CC[NH+](Br)CC1 | N | 219.1 |

O=[N+]([O-])c1cnc(Cc2ccccc2)cn1

| ion formed | atom | proton affinity (kcal/mol) |
| --- | --- | --- |
| O=[N+]([O-])c1c[nH+]c(Cc2ccccc2)cn1 | N | 209.0 |
| O=[N+]([O-])c1cnc(Cc2ccccc2)c[nH+]1 | N | 204.7 |

CC(=O)CNC(=O)C(C)N

| ion formed | atom | proton affinity (kcal/mol) |
| --- | --- | --- |
| CC(=O)CNC(=O)C(C)[NH3+] | N | 224.9 |
| CC(=O)CNC(=[OH+])C(C)N | O | 224.0 |

C#Cc1coc(OC(C)=O)n1

| ion formed | atom | proton affinity (kcal/mol) |
| --- | --- | --- |
| C#Cc1coc(OC(C)=O)[nH+]1 | N | 217.4 |

COP(=O)(OC)OCC(O)CC(F)(F)F

| ion formed | atom | proton affinity (kcal/mol) |
| --- | --- | --- |
| COP(=[OH+])(OC)OCC(O)CC(F)(F)F | O | 215.5 |
| COP(=O)(OCC(O)CC(F)(F)F)[OH+]C | O | 193.1 |
| COP(=O)(OC)[OH+]CC(O)CC(F)(F)F | O | 185.3 |

COC(=O)C(C(=O)Oc1nsc(C#N)n1)N(C)C

| ion formed | atom | proton affinity (kcal/mol) |
| --- | --- | --- |
| COC(=O)C(C(=O)Oc1nsc(C#N)n1)[NH+](C)C | N | 224.0 |
| COC(=[OH+])C(C(=O)Oc1nsc(C#N)n1)N(C)C | O | 204.2 |
| COC(=O)C(C(=O)Oc1nsc(C#N)[nH+]1)N(C)C | N | 203.1 |
| COC(=O)C(C(=O)Oc1nc(C#N)s[nH+]1)N(C)C | N | 201.9 |
| COC(=O)C(C(=O)Oc1nsc(C#[NH+])n1)N(C)C | N | 181.6 |